# Conformers of O=C(O)c1ncc(S)cn1, calculated (gas phase, atoms numbered as in the SMILES, hydrogens last, from a machine-learned potential, ±0.004 eV)

conformer: shape | energy above the lowest (eV)
1: O1-C2-O3-H11 180°; O1-C2-C4-N5 1°; C6-C7-S8-H13 0°; hydrogen bond O3-H···N10 1.99 Å | 0.000
2: O1-C2-O3-H11 0°; O1-C2-C4-N5 176°; C6-C7-S8-H13 179° | 0.096